**Geometry and vibrations (calculated, gas phase, Å, at the energy minimum)**

**C#C[C@H]1CC[C@@H]2CCCC[C@]2(NN)N1, C11H19N3**

33
C11H19N3
H -0.0430 -1.9039 3.0424
H -2.4488 0.2451 -2.1933
H 2.2152 -1.8217 0.0308
C -2.5057 3.7358 -1.3575
N 1.8669 0.7075 0.7999
H -0.2271 2.2396 0.6884
C 1.1638 -2.0036 -0.1986
C -1.5281 1.3667 -0.6115
C 0.4963 0.3481 0.4361
H -2.2227 0.9431 0.1291
H -2.8906 4.6783 -1.6579
C 0.4821 -2.5570 1.0492
C -0.1497 -0.2186 1.7054
H -1.5250 -1.3811 -0.5820
H 1.9415 1.9327 -0.7816
H -1.2131 -0.3842 1.5196
C -2.0648 2.6665 -1.0189
C -1.4506 0.3941 -1.7823
H 1.1637 -0.2817 -1.4771
C 0.4905 -1.5242 2.1696
H 1.8390 1.2916 1.6267
N 2.5964 1.4339 -0.1846
H -0.8278 0.8409 -2.5594
N -0.1846 1.5566 -0.0610
H -0.5490 -2.8404 0.8209
H -0.0870 0.5427 2.4901
C 0.5322 -0.6993 -0.6876
H 1.1282 -2.7374 -1.0071
H 0.9895 -3.4666 1.3729
C -0.8483 -0.9177 -1.3046
H 3.0964 0.7643 -0.7524
H 1.5202 -1.3320 2.4732
H -0.7557 -1.6177 -2.1371

Vibrational wavenumbers, cm⁻¹: 73, 107, 124, 156, 173, 205, 224, 273, 310, 320, 344, 366, 401, 415, 442, 443, 501, 511, 534, 558, 604, 643, 644, 664, 716, 771, 811, 825, 857, 872, 898, 906, 946, 954, 964, 998, 1023, 1046, 1053, 1067, 1077, 1103, 1125, 1147, 1162, 1167, 1183, 1218, 1225, 1250, 1275, 1303, 1308, 1326, 1328, 1338, 1358, 1368, 1373, 1385, 1389, 1393, 1403, 1410, 1470, 1480, 1487, 1487, 1494, 1503, 1508, 1530, 1677, 2176, 2949, 3014, 3024, 3027, 3036, 3038, 3044, 3048, 3066, 3074, 3078, 3083, 3097, 3104, 3440, 3463, 3489, 3501, 3563
Zero-point energy: 186.3 kcal/mol
Entropy at 298.15 K (vibrations below 60 cm^-1 counted as 60): 459.2 J/(mol K)
Rotational constants (GHz): 1.124, 0.516, 0.458

**C[C@H]1CC[C@]2(CCO)CCOC[C@@]2(O)C1, C12H22O3**

37
C12H22O3
H 3.4132 2.6322 0.8287
H -1.4418 -1.5610 1.8322
H -2.6756 -0.7838 0.8590
C 1.8302 -0.2147 -0.3578
C 2.0932 0.9253 0.6277
H 1.0131 2.4558 1.6851
O 1.0871 -1.6556 1.3449
C -2.1846 1.4266 -0.8550
H -0.0512 0.3027 2.2801
C -1.1124 0.3660 -1.0164
H 2.4181 0.4712 1.5670
C -1.6947 -1.2621 0.8136
H 0.6193 -2.4938 1.4271
C 0.8130 1.7119 0.9107
H -1.5262 -0.3914 -1.6814
H 2.7208 -0.8420 -0.4395
H 4.1189 1.2802 -0.0594
H 2.9036 2.3027 -0.8278
H 1.6321 0.1938 -1.3516
H -2.2077 -2.2632 -1.0455
H 0.0478 -1.9213 -1.8178
H -0.2853 0.8212 -1.5587
O -2.6499 1.7336 -2.1648
C -1.7927 -2.5053 -0.0619
H 0.5312 2.2704 0.0117
H -1.2305 1.3845 1.5626
C 0.6758 -1.0923 0.0956
C -0.6330 -0.2749 0.3031
C 0.4102 -2.2598 -0.8427
C 3.1976 1.8367 0.1150
H -3.2815 2.4512 -2.1014
H -1.7775 2.3211 -0.3785
O -0.5285 -3.1390 -0.2365
H -2.4371 -3.2514 0.3983
H -3.0077 1.0592 -0.2353
C -0.3311 0.8017 1.3516
H 1.3236 -2.8363 -0.9823

Vibrational wavenumbers, cm⁻¹: 64, 103, 110, 142, 166, 208, 228, 242, 264, 273, 298, 319, 322, 352, 363, 383, 397, 407, 441, 461, 468, 512, 547, 562, 588, 694, 718, 779, 810, 814, 866, 868, 918, 928, 947, 967, 986, 1001, 1019, 1032, 1045, 1060, 1075, 1080, 1092, 1114, 1130, 1159, 1170, 1183, 1202, 1219, 1227, 1244, 1257, 1263, 1280, 1293, 1301, 1318, 1325, 1334, 1343, 1356, 1376, 1378, 1385, 1390, 1402, 1413, 1416, 1436, 1457, 1484, 1488, 1490, 1500, 1503, 1505, 1506, 1510, 1523, 1536, 3012, 3012, 3015, 3023, 3028, 3034, 3038, 3043, 3045, 3056, 3064, 3072, 3081, 3086, 3090, 3098, 3106, 3106, 3109, 3119, 3771, 3854
Zero-point energy: 210.4 kcal/mol
Entropy at 298.15 K (vibrations below 60 cm^-1 counted as 60): 488.1 J/(mol K)
Rotational constants (GHz): 0.672, 0.593, 0.392

**CN(C)[C@H](NCC(=O)O)C(=O)O, C6H12N2O4**

24
C6H12N2O4
O 2.5688 -0.8672 0.9411
H -1.9576 0.1011 -1.1288
O -1.3246 2.0971 0.8973
H 1.5581 2.5553 -0.2802
H -0.2694 -0.1083 1.2015
H -0.6977 4.1190 1.7355
C 1.4516 -1.2992 0.8486
C -0.1199 -1.7928 -1.6602
O 0.1166 3.7449 1.3763
H 0.8799 -2.2125 -1.5439
H -2.3745 -0.5396 0.4649
H 1.5123 0.4274 -0.9834
H 1.6705 1.6243 1.1982
N -0.6459 -1.3821 -0.3610
C -1.9766 -0.8019 -0.5123
C -0.2060 2.5369 0.8752
C 0.2646 -0.4750 0.3228
H 0.1962 -2.6448 0.9104
O 1.1150 -2.5351 1.2253
H -0.0757 -0.9575 -2.3662
C 1.0205 1.8415 0.3417
H -0.7652 -2.5645 -2.0742
N 0.6866 0.6750 -0.4538
H -2.6276 -1.5416 -0.9749

Vibrational wavenumbers, cm⁻¹: 46, 51, 72, 98, 126, 177, 198, 218, 248, 271, 295, 319, 382, 419, 459, 519, 534, 561, 594, 644, 676, 728, 780, 822, 869, 906, 966, 1007, 1071, 1090, 1100, 1120, 1153, 1191, 1200, 1211, 1227, 1281, 1309, 1318, 1335, 1405, 1415, 1437, 1445, 1477, 1484, 1488, 1504, 1510, 1528, 1536, 1824, 1838, 3003, 3006, 3019, 3072, 3085, 3101, 3108, 3125, 3139, 3535, 3541, 3774
Zero-point energy: 124.4 kcal/mol
Entropy at 298.15 K (vibrations below 60 cm^-1 counted as 60): 468.6 J/(mol K)
Rotational constants (GHz): 1.339, 0.636, 0.503

**C=C[C@H]1c2ncoc2C[C@H]1NCC, C10H14N2O**

27
C10H14N2O
H 0.6748 -1.7022 0.0585
O -3.6204 -1.3784 0.1285
C 0.3234 -0.2959 1.6144
H 0.3782 1.7238 -0.0197
C 1.8328 0.9485 -1.2044
H 2.2830 0.2364 -0.5010
H 2.2124 -1.1961 1.8424
H -2.0861 1.2808 -0.2105
C -0.3832 0.0335 -0.8320
H -4.1470 -3.0767 1.2040
H -0.2086 -0.5284 -1.7521
H 1.7385 0.0284 3.1434
H 1.8658 0.4877 -2.1938
H -0.3932 0.4022 2.0382
C 2.6302 2.2370 -1.2036
C 1.4871 -0.4931 2.2312
N 0.4333 1.2210 -0.8988
C -0.0952 -0.9881 0.3523
C -1.4586 -1.5905 0.4788
H 2.2044 2.9469 -1.9104
C -2.3951 -0.8422 -0.1186
C -1.9016 0.3777 -0.7975
H 2.6208 2.6941 -0.2133
H -2.2876 0.5453 -1.8005
H 3.6680 2.0510 -1.4747
N -2.0605 -2.6520 1.1462
C -3.3153 -2.4708 0.8931

Vibrational wavenumbers, cm⁻¹: 51, 64, 88, 116, 124, 162, 234, 247, 266, 303, 316, 357, 403, 466, 536, 569, 638, 674, 706, 736, 794, 814, 830, 832, 847, 929, 932, 940, 960, 993, 1022, 1028, 1075, 1087, 1112, 1142, 1153, 1159, 1176, 1211, 1226, 1256, 1285, 1299, 1306, 1319, 1340, 1355, 1368, 1401, 1418, 1426, 1463, 1492, 1503, 1506, 1513, 1523, 1525, 1683, 1690, 2981, 3038, 3038, 3048, 3055, 3071, 3113, 3113, 3130, 3130, 3144, 3236, 3284, 3496
Zero-point energy: 144.2 kcal/mol
Entropy at 298.15 K (vibrations below 60 cm^-1 counted as 60): 458.6 J/(mol K)
Rotational constants (GHz): 1.654, 0.499, 0.411

**[N-]=[N+]=NC(=O)[C@H]1C[C@@H](CN)CO1, C6H10N4O2**

22
C6H10N4O2
N -3.2679 2.9433 0.5672
H 0.9066 -2.4131 -1.4386
N -0.5174 -0.4041 1.7137
H -0.7673 -0.4432 2.6918
C -1.1789 0.9941 -0.9178
H 1.0134 1.2958 0.4773
O -2.1061 0.2301 -0.8589
H 2.2180 0.9253 -0.7691
H -1.2670 -0.8522 1.2023
H 0.4305 1.4138 -2.2274
O 0.2331 -0.5983 -2.0532
C 0.4209 -1.5434 -1.0035
C 1.2587 0.6333 -0.3486
H 2.2936 -1.2309 0.0264
H 0.7186 -2.1612 1.6773
C 0.7587 -1.0811 1.4903
H -0.5517 -1.8463 -0.6076
H 1.4775 -0.6630 2.1958
C 0.2029 0.6732 -1.4612
N -2.3192 2.6239 0.0580
N -1.2314 2.3518 -0.4888
C 1.2746 -0.8479 0.0745

Vibrational wavenumbers, cm⁻¹: 40, 92, 101, 114, 161, 193, 223, 276, 289, 334, 342, 388, 511, 548, 582, 634, 666, 700, 804, 833, 852, 887, 930, 971, 980, 998, 1021, 1042, 1087, 1119, 1132, 1176, 1198, 1219, 1236, 1253, 1264, 1300, 1325, 1353, 1362, 1384, 1413, 1428, 1490, 1515, 1529, 1668, 1778, 2214, 2983, 3037, 3067, 3075, 3084, 3094, 3120, 3144, 3507, 3594
Zero-point energy: 111.0 kcal/mol
Entropy at 298.15 K (vibrations below 60 cm^-1 counted as 60): 436.5 J/(mol K)
Rotational constants (GHz): 1.601, 0.708, 0.605

**C#CCCOC(=O)/C=C\[N+](=O)[O-], C7H7NO4**

19
C7H7NO4
H 0.7384 -0.5631 -2.0333
C 1.2122 -1.4265 1.7869
O -0.7749 0.4044 3.9952
O 2.0165 -0.1310 -0.0247
C -0.1964 -0.5225 -1.4801
C -0.6853 0.9118 -1.3411
H -0.9428 -1.1440 -1.9641
H 0.7471 -1.4510 3.8747
C -1.2556 1.8796 -3.7571
N -0.2016 0.1874 2.9375
H 1.8411 -2.3044 1.8447
H -1.4831 2.2665 -4.7189
C 1.1219 -0.7836 0.4401
C 0.6481 -0.9930 2.9060
C -1.0027 1.4630 -2.6552
O -0.2866 0.8743 1.9295
H 0.0829 1.5142 -0.8581
H -1.5683 0.9318 -0.7028
O -0.0109 -1.1137 -0.1793

Vibrational wavenumbers, cm⁻¹: 27, 46, 61, 77, 116, 130, 180, 209, 304, 324, 344, 388, 455, 501, 561, 642, 648, 662, 681, 718, 780, 820, 853, 893, 962, 970, 980, 1035, 1075, 1099, 1190, 1259, 1275, 1323, 1338, 1377, 1400, 1427, 1484, 1503, 1596, 1703, 1802, 2180, 3067, 3097, 3114, 3164, 3198, 3262, 3465
Zero-point energy: 85.4 kcal/mol
Entropy at 298.15 K (vibrations below 60 cm^-1 counted as 60): 461.4 J/(mol K)
Rotational constants (GHz): 1.789, 0.505, 0.428